# Electron affinities of radicals (computed, gas phase, 298.15 K, ±2 kJ/mol)

| radical | anion | electron affinity (kJ/mol) |
| --- | --- | --- |
| [NH]CCNC(=O)OCN | [NH-]CCNC(=O)OCN | 141.1 |
| NCC[N]C(=O)OCN | NCC[N-]C(=O)OCN | 267.6 |